## Calculated conformers (gas phase, atoms numbered as in the SMILES, hydrogens last, ±0.004 eV)

### CC(=O)C[C@@H]1C[C@@H]1OC(C)=O

{"conformer": "1", "shape": "C1-C2-C4-C5 48°; C2-C4-C5-C6 144°; C6-C7-O8-C9 -161°; C7-O8-C9-C10 174°", "delta_e_ev": 0.000}
{"conformer": "2", "shape": "C1-C2-C4-C5 178°; C2-C4-C5-C6 -88°; C6-C7-O8-C9 -155°; C7-O8-C9-C10 179°", "delta_e_ev": 0.069}
{"conformer": "3", "shape": "C1-C2-C4-C5 -168°; C2-C4-C5-C6 155°; C6-C7-O8-C9 93°; C7-O8-C9-C10 -179°", "delta_e_ev": 0.076}
{"conformer": "4", "shape": "C1-C2-C4-C5 175°; C2-C4-C5-C6 -89°; C6-C7-O8-C9 92°; C7-O8-C9-C10 -178°", "delta_e_ev": 0.097}
{"conformer": "5", "shape": "C1-C2-C4-C5 -76°; C2-C4-C5-C6 163°; C6-C7-O8-C9 90°; C7-O8-C9-C10 -178°", "delta_e_ev": 0.108}

### CC(=O)C[C@@H]1C[C@H]1OC(C)=O

{"conformer": "1", "shape": "C1-C2-C4-C5 -95°; C2-C4-C5-C6 163°; C6-C7-O8-C9 164°; C7-O8-C9-C10 -178°", "delta_e_ev": 0.000}
{"conformer": "2", "shape": "C1-C2-C4-C5 48°; C2-C4-C5-C6 149°; C6-C7-O8-C9 153°; C7-O8-C9-C10 178°", "delta_e_ev": 0.020}
{"conformer": "3", "shape": "C1-C2-C4-C5 177°; C2-C4-C5-C6 -88°; C6-C7-O8-C9 155°; C7-O8-C9-C10 -178°", "delta_e_ev": 0.021}
{"conformer": "4", "shape": "C1-C2-C4-C5 97°; C2-C4-C5-C6 55°; C6-C7-O8-C9 159°; C7-O8-C9-C10 -177°", "delta_e_ev": 0.028}
{"conformer": "5", "shape": "C1-C2-C4-C5 -74°; C2-C4-C5-C6 -74°; C6-C7-O8-C9 154°; C7-O8-C9-C10 -180°", "delta_e_ev": 0.042}

### CC(=O)C[C@@H]1C[C@H]1S(C)(=O)=O

{"conformer": "1", "shape": "C1-C2-C4-C5 -178°; C2-C4-C5-C6 152°; C6-C7-S8-C9 147°", "delta_e_ev": 0.000}
{"conformer": "2", "shape": "C1-C2-C4-C5 175°; C2-C4-C5-C6 152°; C6-C7-S8-C9 149°", "delta_e_ev": 0.000}
{"conformer": "3", "shape": "C1-C2-C4-C5 93°; C2-C4-C5-C6 147°; C6-C7-S8-C9 151°", "delta_e_ev": 0.073}
{"conformer": "4", "shape": "C1-C2-C4-C5 -176°; C2-C4-C5-C6 35°; C6-C7-S8-C9 -82°", "delta_e_ev": 0.084}
{"conformer": "5", "shape": "C1-C2-C4-C5 -60°; C2-C4-C5-C6 158°; C6-C7-S8-C9 -84°", "delta_e_ev": 0.087}

### CC(=O)C[C@@H]1C[C@@H]1[S@@](C)=O

{"conformer": "1", "shape": "C1-C2-C4-C5 -161°; C2-C4-C5-C6 143°; C6-C7-S8-C9 -168°", "delta_e_ev": 0.000}
{"conformer": "2", "shape": "C1-C2-C4-C5 -142°; C2-C4-C5-C6 162°; C6-C7-S8-C9 106°", "delta_e_ev": 0.046}
{"conformer": "3", "shape": "C1-C2-C4-C5 179°; C2-C4-C5-C6 -91°; C6-C7-S8-C9 96°", "delta_e_ev": 0.074}
{"conformer": "4", "shape": "C1-C2-C4-C5 -64°; C2-C4-C5-C6 173°; C6-C7-S8-C9 89°", "delta_e_ev": 0.109}

### CC(=O)C[C@@H]1C[C@@H]1[S@](C)=O

{"conformer": "1", "shape": "C1-C2-C4-C5 -169°; C2-C4-C5-C6 142°; C6-C7-S8-C9 80°", "delta_e_ev": 0.000}
{"conformer": "2", "shape": "C1-C2-C4-C5 172°; C2-C4-C5-C6 -92°; C6-C7-S8-C9 88°", "delta_e_ev": 0.034}
{"conformer": "3", "shape": "C1-C2-C4-C5 178°; C2-C4-C5-C6 150°; C6-C7-S8-C9 -175°", "delta_e_ev": 0.042}

### CC(=O)C[C@@H]1C[C@H]1[S@@](C)=O

{"conformer": "1", "shape": "C1-C2-C4-C5 -177°; C2-C4-C5-C6 154°; C6-C7-S8-C9 160°", "delta_e_ev": 0.000}
{"conformer": "2", "shape": "C1-C2-C4-C5 179°; C2-C4-C5-C6 155°; C6-C7-S8-C9 161°", "delta_e_ev": 0.001}
{"conformer": "3", "shape": "C1-C2-C4-C5 79°; C2-C4-C5-C6 140°; C6-C7-S8-C9 -78°", "delta_e_ev": 0.021}
{"conformer": "4", "shape": "C1-C2-C4-C5 -167°; C2-C4-C5-C6 35°; C6-C7-S8-C9 -76°", "delta_e_ev": 0.039}
{"conformer": "5", "shape": "C1-C2-C4-C5 -105°; C2-C4-C5-C6 24°; C6-C7-S8-C9 -80°", "delta_e_ev": 0.046}